**Calculated enthalpies of homolysis (gas phase, 298.15 K, machine-learned potential, ±2 kJ/mol)**

**C#Cc1ccncc1CO**

bond: radicals formed, enthalpy of homolysis (kJ/mol)
C-O: C#Cc1ccncc1[CH2] + [OH], 338
C-H: C#Cc1ccncc1[CH]O + [H], 346
C-C: C#Cc1[c]cncc1 + [CH2]O, 425
O-H: C#Cc1ccncc1C[O] + [H], 442
C-H: C#Cc1ccn[c]c1CO + [H], 451
C-H: C#Cc1c[c]ncc1CO + [H], 451
C-H: C#Cc1[c]cncc1CO + [H], 478
C-H: [C]#Cc1ccncc1CO + [H], 554
C-C: [C]#C + OCc1[c]ccnc1, 585

**C#Cc1ccncc1Cc1ccccc1**

C-H: C#Cc1ccncc1[CH]c1ccccc1 + [H], 349
C-C: C#Cc1ccncc1[CH2] + [c]1ccccc1, 378
C-C: C#Cc1[c]cncc1 + [CH2]c1ccccc1, 391
C-H: C#Cc1ccn[c]c1Cc1ccccc1 + [H], 449
C-H: C#Cc1c[c]ncc1Cc1ccccc1 + [H], 451
C-H: C#Cc1ccncc1Cc1c[c]ccc1 + [H], 471
C-H: C#Cc1ccncc1Cc1[c]cccc1 + [H], 472
C-H: C#Cc1ccncc1Cc1cc[c]cc1 + [H], 473
C-H: C#Cc1[c]cncc1Cc1ccccc1 + [H], 478
C-H: [C]#Cc1ccncc1Cc1ccccc1 + [H], 552
C-C: [C]#C + [c]1ccncc1Cc1ccccc1, 584

**C#Cc1ccncc1Cl**

C-Cl: C#Cc1[c]cncc1 + [Cl], 405
C-H: C#Cc1c[c]ncc1Cl + [H], 454
C-H: C#Cc1ccn[c]c1Cl + [H], 455
C-H: C#Cc1[c]cncc1Cl + [H], 479
C-H: [C]#Cc1ccncc1Cl + [H], 561
C-C: [C]#C + Clc1[c]ccnc1, 583

**C#Cc1ccncc1NC(C)=O**

C-N: C#Cc1ccncc1[NH] + C[C]=O, 347
C-C: C#Cc1ccncc1N[C]=O + [CH3], 371
C-H: C#Cc1ccncc1NC([CH2])=O + [H], 410
N-H: C#Cc1ccncc1[N]C(C)=O + [H], 414
C-H: C#Cc1ccn[c]c1NC(C)=O + [H], 452
C-H: C#Cc1c[c]ncc1NC(C)=O + [H], 452
C-N: C#Cc1[c]cncc1 + CC([NH])=O, 470
C-H: C#Cc1[c]cncc1NC(C)=O + [H], 477
C-H: [C]#Cc1ccncc1NC(C)=O + [H], 544
C-C: [C]#C + CC(=O)Nc1[c]ccnc1, 587

**C#Cc1ccncc1O**

O-H: C#Cc1ccncc1[O] + [H], 377
C-H: C#Cc1ccn[c]c1O + [H], 453
C-H: C#Cc1c[c]ncc1O + [H], 455
C-H: C#Cc1[c]cncc1O + [H], 477
C-O: C#Cc1[c]cncc1 + [OH], 479
C-H: [C]#Cc1ccncc1O + [H], 546
C-C: [C]#C + Oc1[c]ccnc1, 592

**C#Cc1ccncc1OC**

C-O: C#Cc1ccncc1[O] + [CH3], 271
C-H: C#Cc1ccncc1O[CH2] + [H], 411
C-O: C#Cc1[c]cncc1 + C[O], 427
C-H: C#Cc1ccn[c]c1OC + [H], 442
C-H: C#Cc1c[c]ncc1OC + [H], 454
C-H: C#Cc1[c]cncc1OC + [H], 477
C-H: [C]#Cc1ccncc1OC + [H], 551
C-C: [C]#C + COc1[c]ccnc1, 577